A molecule relaxed and distorted: calculated positions (Å); atoms in the order of the SMILES, hydrogens last

CSCSCC1CCC1:

Relaxed:
{"atoms": ["C", "S", "C", "S", "C", "C", "C", "C", "C", "H", "H", "H", "H", "H", "H", "H", "H", "H", "H", "H", "H", "H", "H"],
 "positions": [[2.713, -0.22, -2.93], [1.331, -1.2, -2.325], [1.756, -1.264, -0.575], [1.817, 0.315, 0.302], [0.151, 0.942, -0.018], [-0.951, 0.122, 0.608], [-2.38, 0.715, 0.618], [-2.571, 0.095, 2.019], [-1.032, 0.023, 2.146], [2.544, -0.059, -3.991], [3.651, -0.752, -2.791], [2.749, 0.737, -2.415], [1.03, -1.932, -0.115], [2.746, -1.701, -0.449], [0.156, 1.95, 0.403], [0.014, 1.024, -1.096], [-0.979, -0.877, 0.167], [-2.34, 1.804, 0.672], [-3.061, 0.422, -0.177], [-3.006, -0.901, 1.95], [-3.118, 0.671, 2.761], [-0.63, 0.928, 2.604], [-0.592, -0.844, 2.631]]}

0.656 eV higher:
{"atoms": ["C", "S", "C", "S", "C", "C", "C", "C", "C", "H", "H", "H", "H", "H", "H", "H", "H", "H", "H", "H", "H", "H", "H"],
 "positions": [[2.71, -0.218, -2.916], [1.302, -1.168, -2.339], [1.746, -1.208, -0.553], [1.829, 0.294, 0.323], [0.144, 0.935, 0.053], [-0.918, 0.11, 0.591], [-2.351, 0.711, 0.625], [-2.58, 0.089, 1.989], [-1.029, 0.018, 2.155], [2.528, -0.046, -4.023], [3.615, -0.721, -2.815], [2.73, 0.744, -2.411], [1.045, -1.885, -0.12], [2.742, -1.718, -0.431], [0.188, 1.941, 0.405], [-0.01, 1.055, -1.131], [-0.977, -0.899, 0.168], [-2.311, 1.791, 0.645], [-3.09, 0.404, -0.214], [-2.993, -0.927, 1.966], [-3.159, 0.71, 2.793], [-0.626, 0.965, 2.617], [-0.591, -0.833, 2.624]]}